## Tautomeric equilibria, computed (gas phase, 298.15 K, machine-learned potential, ±0.016 eV)

tautomer A,tautomer B,ΔH (A to B) (eV),ΔG (A to B) (eV),B at equilibrium (%)
C=CC=C(O)N=CBr,C=CCC(=O)N=CBr,-0.411,-0.436,>99